Relaxed molecules: calculated positions (Å); atoms in the order of the SMILES, hydrogens last

# Fc1ccc(-c2ccccc2)cc1

atom x y z
F1 -3.534 3.153 1.018
C2 -2.553 2.279 0.737
C3 -2.195 1.346 1.693
C4 -1.179 0.446 1.393
C5 -0.529 0.473 0.157
C6 0.548 -0.490 -0.155
C7 0.660 -1.043 -1.434
C8 1.674 -1.946 -1.731
C9 2.592 -2.314 -0.754
C10 2.489 -1.772 0.522
C11 1.476 -0.867 0.819
C12 -0.923 1.433 -0.780
C13 -1.935 2.341 -0.497
H14 -2.708 1.327 2.643
H15 -0.904 -0.301 2.125
H16 -0.063 -0.780 -2.194
H17 1.741 -2.368 -2.725
H18 3.381 -3.016 -0.985
H19 3.203 -2.045 1.287
H20 1.417 -0.433 1.808
H21 -0.417 1.484 -1.733
H22 -2.239 3.091 -1.213

Aromatic bonds: C2:C3, C2:C13, C3:C4, C4:C5, C5:C12, C6:C7, C6:C11, C7:C8, C8:C9, C9:C10, C10:C11, C12:C13

Angles: F1–C2–C3 119°, F1–C2–C13 119°, C3–C2–C13 122°, C2–C3–C4 118°, C3–C4–C5 121°, C4–C5–C6 121°, C4–C5–C12 118°, C6–C5–C12 121°, C5–C6–C7 121°, C5–C6–C11 121°, C7–C6–C11 119°, C6–C7–C8 121°, C7–C8–C9 120°, C8–C9–C10 120°, C9–C10–C11 120°, C6–C11–C10 121°, C5–C12–C13 121°, C2–C13–C12 119°

# O=C1NC(=O)[C@@H](C2CC2)[C@H]1S

atom x y z
O1 -0.723 3.457 -0.788
C2 -0.258 2.425 -0.378
N3 0.759 2.310 0.546
C4 1.151 1.006 0.813
O5 1.959 0.685 1.643
C6 0.400 0.103 -0.158
C7 -0.033 -1.194 0.461
C8 -0.382 -2.342 -0.444
C9 0.877 -2.383 0.376
C10 -0.694 1.015 -0.744
S11 -2.309 0.710 0.038
H12 1.154 3.105 1.022
H13 1.111 -0.118 -0.961
H14 -0.610 -1.099 1.370
H15 -0.286 -2.183 -1.509
H16 -1.204 -2.978 -0.154
H17 1.819 -2.251 -0.135
H18 0.911 -3.046 1.226
H19 -0.793 0.923 -1.822
H20 -2.852 1.853 -0.399

Double bonds: O1=C2, C4=O5

Angles: O1–C2–N3 126°, O1–C2–C10 127°, N3–C2–C10 107°, C2–N3–C4 115°, N3–C4–O5 125°, N3–C4–C6 107°, O5–C4–C6 128°, C4–C6–C7 113°, C4–C6–C10 104°, C7–C6–C10 118°, C6–C7–C8 119°, C6–C7–C9 119°, C8–C7–C9 60°, C7–C8–C9 60°, C7–C9–C8 60°, C2–C10–C6 105°, C2–C10–S11 108°, C6–C10–S11 112°

C6 [C@@H]: H13, C7, C10 clockwise seen from C4

# NCc1cccc(/C=C\C(F)(F)F)c1

atom x y z
N1 -0.258 -1.493 -3.258
C2 0.438 -1.659 -1.983
C3 -0.367 -1.071 -0.852
C4 -1.742 -1.293 -0.773
C5 -2.470 -0.791 0.297
C6 -1.834 -0.056 1.291
C7 -0.466 0.208 1.209
C8 0.149 0.993 2.288
C9 1.188 1.836 2.270
C10 1.992 2.269 1.086
F11 1.262 2.459 -0.015
F12 2.605 3.429 1.357
F13 2.960 1.391 0.766
C14 0.258 -0.319 0.135
H15 0.256 -1.951 -3.998
H16 -0.309 -0.512 -3.496
H17 1.441 -1.219 -1.963
H18 0.558 -2.732 -1.814
H19 -2.226 -1.863 -1.553
H20 -3.533 -0.976 0.363
H21 -2.401 0.327 2.129
H22 -0.333 0.877 3.253
H23 1.504 2.306 3.189
H24 1.326 -0.158 0.073

Double bond: C8=C9
Aromatic bonds: C3:C4, C3:C14, C4:C5, C5:C6, C6:C7, C7:C14

Angles: N1–C2–C3 111°, C2–C3–C4 120°, C2–C3–C14 120°, C4–C3–C14 119°, C3–C4–C5 120°, C4–C5–C6 120°, C5–C6–C7 120°, C6–C7–C8 118°, C6–C7–C14 119°, C8–C7–C14 123°, C7–C8–C9 131°, C8–C9–C10 128°, C9–C10–F11 114°, C9–C10–F12 110°, C9–C10–F13 113°, F11–C10–F12 107°, F11–C10–F13 107°, F12–C10–F13 106°, C3–C14–C7 121°

C8=C9 Z: C7 and C10 on the same side

# CS[C@@H](N)CBr

atom x y z
C1 -0.629 1.043 -1.652
S2 0.001 -0.646 -1.562
C3 0.468 -0.753 0.189
N4 1.407 0.296 0.531
C5 -0.766 -0.663 1.055
Br6 -0.327 -0.973 2.936
H7 0.047 1.710 -1.125
H8 -0.651 1.304 -2.707
H9 -1.635 1.121 -1.247
H10 0.876 -1.767 0.267
H11 1.649 0.232 1.514
H12 2.255 0.190 -0.008
H13 -1.489 -1.423 0.791
H14 -1.207 0.328 1.019

Angles: C1–S2–C3 101°, S2–C3–N4 111°, S2–C3–C5 110°, N4–C3–C5 111°, C3–C5–Br6 111°

C3 [C@@H]: H10, N4, C5 clockwise seen from S2

# C#C[C@H]1CC[C@H](C)CC1

atom x y z
C1 2.426 -3.166 -0.816
C2 1.908 -2.119 -0.512
C3 1.241 -0.868 -0.154
C4 0.533 -0.253 -1.366
C5 -0.171 1.043 -0.987
C6 -1.163 0.845 0.155
C7 -1.841 2.153 0.532
C8 -0.455 0.222 1.354
C9 0.247 -1.081 0.992
H10 2.889 -4.083 -1.081
H11 2.007 -0.161 0.187
H12 1.256 -0.083 -2.165
H13 -0.196 -0.976 -1.743
H14 0.574 1.785 -0.678
H15 -0.683 1.457 -1.858
H16 -1.930 0.139 -0.185
H17 -2.357 2.593 -0.321
H18 -2.568 2.006 1.330
H19 -1.101 2.876 0.884
H20 0.282 0.937 1.736
H21 -1.171 0.049 2.161
H22 -0.489 -1.826 0.676
H23 0.767 -1.494 1.857

Triple bond: C1#C2

Angles: C1–C2–C3 178°, C2–C3–C4 111°, C2–C3–C9 111°, C4–C3–C9 110°, C3–C4–C5 111°, C4–C5–C6 112°, C5–C6–C7 111°, C5–C6–C8 110°, C7–C6–C8 111°, C6–C8–C9 112°, C3–C9–C8 111°

C6 [C@H]: H16, C7, C8 anticlockwise seen from C5

# C#CCCC(=O)SCC#C

atom x y z
C1 4.620 -0.825 -1.009
C2 3.645 -0.507 -0.378
C3 2.442 -0.124 0.358
C4 1.205 -0.174 -0.535
C5 -0.031 0.274 0.211
O6 -0.004 0.964 1.202
S7 -1.542 -0.291 -0.519
C8 -2.684 0.550 0.615
C9 -4.053 0.244 0.233
C10 -5.184 -0.012 -0.091
H11 5.486 -1.103 -1.556
H12 2.557 0.880 0.763
H13 2.307 -0.791 1.210
H14 1.330 0.495 -1.390
H15 1.049 -1.174 -0.939
H16 -2.490 1.619 0.569
H17 -2.470 0.209 1.626
H18 -6.185 -0.233 -0.371

Double bond: C5=O6
Triple bonds: C1#C2, C9#C10

Angles: C1–C2–C3 179°, C2–C3–C4 111°, C3–C4–C5 111°, C4–C5–O6 124°, C4–C5–S7 114°, O6–C5–S7 123°, C5–S7–C8 98°, S7–C8–C9 109°, C8–C9–C10 180°

# C=C[C@@H](N/C=C/OC(C)=O)Oc1ccccc1

atom x y z
C1 1.417 3.306 -1.566
C2 0.417 2.571 -2.043
C3 -0.567 1.808 -1.206
N4 -0.666 0.445 -1.659
C5 0.495 -0.334 -1.539
C6 0.493 -1.602 -1.139
O7 1.691 -2.301 -1.166
C8 1.646 -3.604 -0.799
C9 3.020 -4.199 -0.818
O10 0.636 -4.178 -0.488
O11 -0.159 1.930 0.154
C12 -0.979 1.414 1.115
C13 -2.331 1.128 0.934
C14 -3.075 0.629 2.002
C15 -2.490 0.418 3.241
C16 -1.139 0.712 3.413
C17 -0.386 1.201 2.359
H18 2.076 3.836 -2.239
H19 1.593 3.389 -0.505
H20 0.245 2.487 -3.109
H21 -1.555 2.256 -1.330
H22 -1.478 -0.024 -1.286
H23 1.415 0.149 -1.838
H24 -0.369 -2.161 -0.809
H25 2.945 -5.279 -0.784
H26 3.564 -3.876 -1.701
H27 3.565 -3.848 0.058
H28 -2.822 1.301 -0.012
H29 -4.124 0.410 1.854
H30 -3.074 0.030 4.062
H31 -0.668 0.554 4.373
H32 0.665 1.427 2.473

Double bonds: C1=C2, C5=C6, C8=O10
Aromatic bonds: C12:C13, C12:C17, C13:C14, C14:C15, C15:C16, C16:C17

Angles: C1–C2–C3 125°, C2–C3–N4 111°, C2–C3–O11 108°, N4–C3–O11 114°, C3–N4–C5 116°, N4–C5–C6 124°, C5–C6–O7 118°, C6–O7–C8 117°, O7–C8–C9 110°, O7–C8–O10 124°, C9–C8–O10 126°, C3–O11–C12 118°, O11–C12–C13 125°, O11–C12–C17 115°, C13–C12–C17 120°, C12–C13–C14 119°, C13–C14–C15 121°, C14–C15–C16 119°, C15–C16–C17 121°, C12–C17–C16 120°

C3 [C@@H]: H21, N4, O11 clockwise seen from C2
C5=C6 E: N4 and O7 on opposite sides

# O=C(O)N(Br)[C@@H]1CO1

atom x y z
O1 1.344 0.174 1.257
C2 1.047 -0.742 0.530
O3 1.611 -1.958 0.580
N4 0.045 -0.667 -0.410
Br5 -0.054 -1.912 -1.781
C6 -0.481 0.616 -0.754
C7 -1.256 1.326 0.250
O8 -1.884 0.670 -0.861
H9 2.261 -1.906 1.289
H10 0.057 1.142 -1.534
H11 -1.409 0.851 1.207
H12 -1.281 2.408 0.226

Double bond: O1=C2

Angles: O1–C2–O3 124°, O1–C2–N4 123°, O3–C2–N4 112°, C2–N4–Br5 120°, C2–N4–C6 119°, Br5–N4–C6 114°, N4–C6–C7 118°, N4–C6–O8 115°, C7–C6–O8 60°, C6–C7–O8 58°, C6–O8–C7 61°